Proton affinities of COC(=S)CCC(=O)O (computed, gas phase, 298.15 K, ±0.5 kcal/mol):

ion formed: atom | proton affinity (kcal/mol)
COC(=[SH+])CCC(=O)O: S | 208.9
COC(=S)CCC(O)=[OH+]: O | 207.7